Isomers (computed, isolated molecules, 298.15 K, ±0.9 kJ/mol)

**C3H9BN2O2**

isomer           relative enthalpy (kJ/mol)
C/N=C(/CN)B(O)O  0
C/N=C(\CN)B(O)O  1

**C8H12O2**

isomer                     relative enthalpy (kJ/mol)
CO[C@H]1C=C[C@@H](OC)C=C1  0
CO[C@H]1C=C[C@H](OC)C=C1   1

**C13H23BF3NO5**

isomer                                                   relative enthalpy (kJ/mol)
OCCN1COC[C@@H]1C[C@@H]1CCC[C@H](B(O)O)[C@@H]1OC(F)(F)F   0
OCCN1COC[C@@H]1C[C@@H]1CCC[C@H](B(O)O)[C@H]1OC(F)(F)F    7
OCCN1COC[C@@H]1C[C@H]1CCC[C@@H](B(O)O)[C@@H]1OC(F)(F)F   11
OCCN1COC[C@@H]1C[C@@H]1CCC[C@@H](B(O)O)[C@@H]1OC(F)(F)F  21

**C9H13N3O2S**

isomer                       relative enthalpy (kJ/mol)
Oc1onnc1/N=C/[C@@H]1CCCSCC1  0
Oc1onnc1/N=C\[C@@H]1CCCSCC1  12